## Effects of one substituent, calculated (isolated molecules, 298.15 K, ±0.6 kcal/mol)

### Addition of hydrogen cyanide to the carbonyl group with C#N

{"substituent": "2-hydroxyethyl", "molecule": "COc1ccc(CC(=O)CCCO)cc1", "product": "COc1ccc(CC(O)(C#N)CCCO)cc1", "reaction_enthalpy_kcal_per_mol": -13.5}
{"substituent": "acetoxy", "molecule": "COc1ccc(CC(=O)COC(C)=O)cc1", "product": "COc1ccc(CC(O)(C#N)COC(C)=O)cc1", "reaction_enthalpy_kcal_per_mol": -13.2}
{"substituent": "H", "molecule": "COc1ccc(CC(C)=O)cc1", "product": "COc1ccc(CC(C)(O)C#N)cc1", "reaction_enthalpy_kcal_per_mol": -12.8}
{"substituent": "bromo", "molecule": "COc1ccc(CC(=O)CBr)cc1", "product": "COc1ccc(CC(O)(C#N)CBr)cc1", "reaction_enthalpy_kcal_per_mol": -12.7}
{"substituent": "propargyl", "molecule": "C#CCCC(=O)Cc1ccc(OC)cc1", "product": "C#CCCC(O)(C#N)Cc1ccc(OC)cc1", "reaction_enthalpy_kcal_per_mol": -12.6}
{"substituent": "silyl", "molecule": "COc1ccc(CC(=O)C[SiH3])cc1", "product": "COc1ccc(CC(O)(C#N)C[SiH3])cc1", "reaction_enthalpy_kcal_per_mol": -10.0}

### Bond dissociation enthalpy

{"substituent": "dimethylamino", "molecule": "CN(C)C1CCC(=O)O1", "product": "CN(C)C1C[CH]C(=O)O1 + [H]", "bond_dissociation_enthalpy_kcal_per_mol": 94.5}
{"substituent": "aminomethyl", "molecule": "NCC1CCC(=O)O1", "product": "NCC1C[CH]C(=O)O1 + [H]", "bond_dissociation_enthalpy_kcal_per_mol": 94.6}
{"substituent": "hydroxymethyl", "molecule": "O=C1CCC(CO)O1", "product": "O=C1[CH]CC(CO)O1 + [H]", "bond_dissociation_enthalpy_kcal_per_mol": 94.8}
{"substituent": "carbamoyl", "molecule": "NC(=O)C1CCC(=O)O1", "product": "NC(=O)C1C[CH]C(=O)O1 + [H]", "bond_dissociation_enthalpy_kcal_per_mol": 95.0}
{"substituent": "acetyl", "molecule": "CC(=O)C1CCC(=O)O1", "product": "CC(=O)C1C[CH]C(=O)O1 + [H]", "bond_dissociation_enthalpy_kcal_per_mol": 95.0}
{"substituent": "tert-butyl", "molecule": "CC(C)(C)C1CCC(=O)O1", "product": "CC(C)(C)C1C[CH]C(=O)O1 + [H]", "bond_dissociation_enthalpy_kcal_per_mol": 95.0}
{"substituent": "formyl", "molecule": "O=CC1CCC(=O)O1", "product": "O=CC1C[CH]C(=O)O1 + [H]", "bond_dissociation_enthalpy_kcal_per_mol": 95.1}
{"substituent": "acetamido", "molecule": "CC(=O)NC1CCC(=O)O1", "product": "CC(=O)NC1C[CH]C(=O)O1 + [H]", "bond_dissociation_enthalpy_kcal_per_mol": 95.2}
{"substituent": "cyclopropyl", "molecule": "O=C1CCC(C2CC2)O1", "product": "O=C1[CH]CC(C2CC2)O1 + [H]", "bond_dissociation_enthalpy_kcal_per_mol": 95.3}
{"substituent": "isopropyl", "molecule": "CC(C)C1CCC(=O)O1", "product": "CC(C)C1C[CH]C(=O)O1 + [H]", "bond_dissociation_enthalpy_kcal_per_mol": 95.3}
{"substituent": "ethyl", "molecule": "CCC1CCC(=O)O1", "product": "CCC1C[CH]C(=O)O1 + [H]", "bond_dissociation_enthalpy_kcal_per_mol": 95.3}
{"substituent": "H", "molecule": "O=C1CCCO1", "product": "O=C1[CH]CCO1 + [H]", "bond_dissociation_enthalpy_kcal_per_mol": 95.4}
{"substituent": "benzyl", "molecule": "O=C1CCC(Cc2ccccc2)O1", "product": "O=C1[CH]CC(Cc2ccccc2)O1 + [H]", "bond_dissociation_enthalpy_kcal_per_mol": 95.4}
{"substituent": "methylthio", "molecule": "CSC1CCC(=O)O1", "product": "CSC1C[CH]C(=O)O1 + [H]", "bond_dissociation_enthalpy_kcal_per_mol": 95.4}
{"substituent": "methyl", "molecule": "CC1CCC(=O)O1", "product": "CC1C[CH]C(=O)O1 + [H]", "bond_dissociation_enthalpy_kcal_per_mol": 95.4}
{"substituent": "amino", "molecule": "NC1CCC(=O)O1", "product": "NC1C[CH]C(=O)O1 + [H]", "bond_dissociation_enthalpy_kcal_per_mol": 95.4}
{"substituent": "carboxy", "molecule": "O=C1CCC(C(=O)O)O1", "product": "O=C1[CH]CC(C(=O)O)O1 + [H]", "bond_dissociation_enthalpy_kcal_per_mol": 95.4}
{"substituent": "trifluoromethyl", "molecule": "O=C1CCC(C(F)(F)F)O1", "product": "O=C1[CH]CC(C(F)(F)F)O1 + [H]", "bond_dissociation_enthalpy_kcal_per_mol": 95.4}
{"substituent": "phenyl", "molecule": "O=C1CCC(c2ccccc2)O1", "product": "O=C1[CH]CC(c2ccccc2)O1 + [H]", "bond_dissociation_enthalpy_kcal_per_mol": 95.5}
{"substituent": "vinyl", "molecule": "C=CC1CCC(=O)O1", "product": "C=CC1C[CH]C(=O)O1 + [H]", "bond_dissociation_enthalpy_kcal_per_mol": 95.5}
{"substituent": "mercapto", "molecule": "O=C1CCC(S)O1", "product": "O=C1[CH]CC(S)O1 + [H]", "bond_dissociation_enthalpy_kcal_per_mol": 95.6}
{"substituent": "methoxy", "molecule": "COC1CCC(=O)O1", "product": "COC1C[CH]C(=O)O1 + [H]", "bond_dissociation_enthalpy_kcal_per_mol": 95.6}
{"substituent": "hydroxy", "molecule": "O=C1CCC(O)O1", "product": "O=C1[CH]CC(O)O1 + [H]", "bond_dissociation_enthalpy_kcal_per_mol": 95.6}
{"substituent": "methylsulfonyl", "molecule": "CS(=O)(=O)C1CCC(=O)O1", "product": "CS(=O)(=O)C1C[CH]C(=O)O1 + [H]", "bond_dissociation_enthalpy_kcal_per_mol": 95.8}
{"substituent": "fluoro", "molecule": "O=C1CCC(F)O1", "product": "O=C1[CH]CC(F)O1 + [H]", "bond_dissociation_enthalpy_kcal_per_mol": 95.9}
{"substituent": "ethynyl", "molecule": "C#CC1CCC(=O)O1", "product": "C#CC1C[CH]C(=O)O1 + [H]", "bond_dissociation_enthalpy_kcal_per_mol": 95.9}
{"substituent": "acetoxy", "molecule": "CC(=O)OC1CCC(=O)O1", "product": "CC(=O)OC1C[CH]C(=O)O1 + [H]", "bond_dissociation_enthalpy_kcal_per_mol": 95.9}
{"substituent": "methoxycarbonyl", "molecule": "COC(=O)C1CCC(=O)O1", "product": "COC(=O)C1C[CH]C(=O)O1 + [H]", "bond_dissociation_enthalpy_kcal_per_mol": 96.0}
{"substituent": "bromo", "molecule": "O=C1CCC(Br)O1", "product": "O=C1[CH]CC(Br)O1 + [H]", "bond_dissociation_enthalpy_kcal_per_mol": 96.0}
{"substituent": "chloro", "molecule": "O=C1CCC(Cl)O1", "product": "O=C1[CH]CC(Cl)O1 + [H]", "bond_dissociation_enthalpy_kcal_per_mol": 96.0}
{"substituent": "cyano", "molecule": "N#CC1CCC(=O)O1", "product": "N#CC1C[CH]C(=O)O1 + [H]", "bond_dissociation_enthalpy_kcal_per_mol": 96.1}
{"substituent": "nitro", "molecule": "O=C1CCC([N+](=O)[O-])O1", "product": "O=C1[CH]CC([N+](=O)[O-])O1 + [H]", "bond_dissociation_enthalpy_kcal_per_mol": 96.2}

{"substituent": "trimethylsilyl", "molecule": "C[Si](C)(C)C(O)C[N+](=O)[O-]", "product": "C[Si](C)(C)C(O)[CH][N+](=O)[O-] + [H]", "bond_dissociation_enthalpy_kcal_per_mol": 94.8}
{"substituent": "carbamoyl", "molecule": "NC(=O)C(O)C[N+](=O)[O-]", "product": "NC(=O)C(O)[CH][N+](=O)[O-] + [H]", "bond_dissociation_enthalpy_kcal_per_mol": 96.9}
{"substituent": "allyl", "molecule": "C=CCC(O)C[N+](=O)[O-]", "product": "C=CCC(O)[CH][N+](=O)[O-] + [H]", "bond_dissociation_enthalpy_kcal_per_mol": 98.5}
{"substituent": "benzyl", "molecule": "O=[N+]([O-])CC(O)Cc1ccccc1", "product": "O=[N+]([O-])[CH]C(O)Cc1ccccc1 + [H]", "bond_dissociation_enthalpy_kcal_per_mol": 98.7}
{"substituent": "H", "molecule": "O=[N+]([O-])CCO", "product": "O=[N+]([O-])[CH]CO + [H]", "bond_dissociation_enthalpy_kcal_per_mol": 98.9}
{"substituent": "propargyl", "molecule": "C#CCC(O)C[N+](=O)[O-]", "product": "C#CCC(O)[CH][N+](=O)[O-] + [H]", "bond_dissociation_enthalpy_kcal_per_mol": 99.0}
{"substituent": "methoxymethyl", "molecule": "COCC(O)C[N+](=O)[O-]", "product": "COCC(O)[CH][N+](=O)[O-] + [H]", "bond_dissociation_enthalpy_kcal_per_mol": 99.0}
{"substituent": "methoxy", "molecule": "COC(O)C[N+](=O)[O-]", "product": "COC(O)[CH][N+](=O)[O-] + [H]", "bond_dissociation_enthalpy_kcal_per_mol": 101.1}
{"substituent": "hydroxy", "molecule": "O=[N+]([O-])CC(O)O", "product": "O=[N+]([O-])[CH]C(O)O + [H]", "bond_dissociation_enthalpy_kcal_per_mol": 101.4}